# Conformers of NC(=O)/C=C\c1nncnc1C(N)=O, computed (gas phase, atoms numbered as in the SMILES, hydrogens last, from a machine-learned potential, ±0.1 kcal/mol)

conformer: shape | energy above the lowest (kcal/mol)
1: H15-N1-C2-O3 -10°; N1-C2-C4-C5 -167°; C4-C5-C6-N7 -131°; N10-C11-C12-N13 18°; C11-C12-N13-H20 -5° | 0.00
2: H15-N1-C2-O3 -168°; N1-C2-C4-C5 -167°; C4-C5-C6-N7 78°; N10-C11-C12-N13 -11°; C11-C12-N13-H20 4° | 0.26
3: H15-N1-C2-O3 4°; N1-C2-C4-C5 44°; C4-C5-C6-N7 -43°; N10-C11-C12-N13 -2°; C11-C12-N13-H20 2°; hydrogen bond N1-H···N7 1.98 Å | 0.48